**Reaction enthalpies from bond strengths, calculated (gas phase, 298.15 K, bond dissociation enthalpies in kcal/mol, ±0.6 kcal/mol)**

CC(C)(C)CNC(=O)OCC(N)=O + OO → NC(=O)COC(=O)O + CC(C)(C)CNO: ΔH -20.3 kcal/mol
  broken: C-N in CC(C)(C)CNC(=O)OCC(N)=O 103.4, O-O in OO 50.1
  formed: C-O in NC(=O)COC(=O)O 112.5, N-O in CC(C)(C)CNO 61.3